Relaxed molecules: calculated positions (Å); atoms in the order of the SMILES, hydrogens last

NC(=O)[C@H]1C[C@@H]1/C=C\c1ccccc1

Double bonds: C2=O3, C7=C8
Aromatic bonds: C9:C10, C9:C14, C10:C11, C11:C12, C12:C13, C13:C14

Angles: N1–C2–O3 122°, N1–C2–C4 115°, O3–C2–C4 123°, C2–C4–C5 117°, C2–C4–C6 116°, C5–C4–C6 59°, C4–C5–C6 61°, C4–C6–C5 60°, C4–C6–C7 119°, C5–C6–C7 119°, C6–C7–C8 127°, C7–C8–C9 128°, C8–C9–C10 122°, C8–C9–C14 119°, C10–C9–C14 119°, C9–C10–C11 121°, C10–C11–C12 120°, C11–C12–C13 119°, C12–C13–C14 120°, C9–C14–C13 121°

atom  x (Å)  y (Å)  z (Å)
N1    1.67   -0.99  2.00
C2    1.46   -1.78  0.90
O3    1.35   -2.99  0.98
C4    1.41   -1.05  -0.39
C5    1.89   -1.80  -1.61
C6    0.43   -1.57  -1.42
C7    -0.27  -0.60  -2.31
C8    -0.90  0.52   -1.93
C9    -1.10  1.02   -0.56
C10   -1.36  0.17   0.51
C11   -1.55  0.68   1.79
C12   -1.47  2.05   2.02
C13   -1.23  2.91   0.95
C14   -1.06  2.40   -0.33
H15   1.56   -1.43  2.89
H16   1.48   0.00   1.94
H17   1.57   0.02   -0.37
H18   2.40   -1.22  -2.37
H19   2.26   -2.80  -1.44
H20   -0.12  -2.44  -1.10
H21   -0.24  -0.83  -3.37
H22   -1.30  1.15   -2.72
H23   -1.43  -0.90  0.35
H24   -1.75  0.00   2.61
H25   -1.62  2.44   3.01
H26   -1.19  3.97   1.12
H27   -0.88  3.07   -1.16

O=C(O)/C=C\Oc1ccccc1

Double bonds: O1=C2, C4=C5
Aromatic bonds: C7:C8, C7:C12, C8:C9, C9:C10, C10:C11, C11:C12

Angles: O1–C2–O3 122°, O1–C2–C4 127°, O3–C2–C4 110°, C2–C4–C5 125°, C4–C5–O6 123°, C5–O6–C7 117°, O6–C7–C8 123°, O6–C7–C12 116°, C8–C7–C12 121°, C7–C8–C9 119°, C8–C9–C10 120°, C9–C10–C11 120°, C10–C11–C12 120°, C7–C12–C11 119°

atom  x (Å)  y (Å)  z (Å)
O1    2.67   -0.28  -2.27
C2    3.21   -0.78  -1.32
O3    4.51   -1.16  -1.34
C4    2.61   -1.07  -0.01
C5    1.33   -0.82  0.32
O6    0.43   -0.32  -0.55
C7    -0.76  0.15   -0.02
C8    -0.82  0.84   1.18
C9    -2.05  1.31   1.63
C10   -3.19  1.12   0.86
C11   -3.11  0.45   -0.35
C12   -1.89  -0.04  -0.80
H13   4.82   -0.94  -2.22
H14   3.24   -1.52  0.74
H15   0.96   -1.05  1.31
H16   0.08   1.02   1.76
H17   -2.10  1.85   2.56
H18   -4.14  1.50   1.21
H19   -3.99  0.30   -0.95
H20   -1.80  -0.56  -1.74